A distorted molecule, calculated positions (Å) and forces (kJ/mol/Å, ±0.9). Atoms in the order of the SMILES, hydrogens last

O=C[C@@H]1NC(=O)[C@H]1CF:

Energy above the relaxed shape: 278.4 kJ/mol

O1: at (0.865, -2.483, 1.142); force (287.1, -156.8, 221.6)
C2: at (0.211, -2.146, 0.243); force (-407.9, 355.6, -66.5)
C3: at (0.279, -0.706, -0.361); force (218.4, -113.4, 186.6)
N4: at (1.516, -0.140, 0.071); force (75.2, 465.9, 249.9)
C5: at (0.803, 1.040, 0.845); force (61.3, -749.1, -602.7)
O6: at (1.162, 1.933, 1.419); force (200.5, 517.6, 374.5)
C7: at (-0.445, 0.528, 0.238); force (-248.3, -519.4, 526.6)
C8: at (-1.225, 1.328, -0.594); force (167.3, -75.8, -614.8)
F9: at (-2.184, 0.510, -1.288); force (73.8, 147.1, 113.5)
H10: at (-0.759, -2.570, 0.071); force (-62.6, -134.9, -84.9)
H11: at (0.264, -0.875, -1.375); force (-52.3, 31.1, -258.6)
H12: at (2.449, -0.442, 0.343); force (-61.0, -76.5, -38.3)
H13: at (-1.111, 0.043, 1.220); force (135.7, 140.9, -236.0)
H14: at (-1.529, 2.209, -0.210); force (-207.9, 234.5, 138.0)
H15: at (-0.424, 1.693, -1.403); force (-179.5, -66.9, 91.2)